Deprotonation enthalpy by substituent, calculated (gas phase, 298.15 K, machine-learned potential, ±0.02 eV)

| substituent | molecule | product | deprotonation enthalpy (eV) |
| --- | --- | --- | --- |
| acetyl | CC(=O)CCCCC1CC1 | CC(=O)[CH-]CCCC1CC1 | 15.862 |
| methylsulfonyl | CS(=O)(=O)CCCCC1CC1 | CS(=O)(=O)[CH-]CCCC1CC1 | 15.889 |
| carboxy | O=C(O)CCCCC1CC1 | O=C(O)[CH-]CCCC1CC1 | 15.982 |
| methoxycarbonyl | COC(=O)CCCCC1CC1 | COC(=O)[CH-]CCCC1CC1 | 16.080 |
| cyano | N#CCCCCC1CC1 | N#C[CH-]CCCC1CC1 | 16.193 |